## Deprotonation enthalpies, calculated (gas phase, 298.15 K, ±2 kJ/mol)

### C=CC(OC#N)C(N)=O

ion formed: atom | deprotonation enthalpy (kJ/mol)
C=C[C-](OC#N)C(N)=O: C | 1435.5
C=CC(OC#N)C([NH-])=O: N | 1439.7

### C#CC1CCCC(F)O1

[C-]#CC1CCCC(F)O1: C | 1543.6